Computed conformers (gas phase, atoms numbered as in the SMILES, hydrogens last, machine-learned potential, ±0.4 kJ/mol):

**N#Cc1ccc([C@@H]2[C@@H]3CCC[C@@H]32)cc1**

{"conformer": "1", "shape": "C5-C6-C7-C8 129°", "delta_e_kj_per_mol": 0.0}
{"conformer": "2", "shape": "C5-C6-C7-C8 129°", "delta_e_kj_per_mol": 14.7}
{"conformer": "3", "shape": "C5-C6-C7-C8 39°", "delta_e_kj_per_mol": 22.7}

**COC(=O)c1ccnc(-c2ccccc2)n1**

{"conformer": "1", "shape": "C1-O2-C3-O4 0°; O2-C3-C5-C6 -180°; N8-C9-C10-C11 -180°", "delta_e_kj_per_mol": 0.0}
{"conformer": "2", "shape": "C1-O2-C3-O4 0°; O2-C3-C5-C6 1°; N8-C9-C10-C11 180°", "delta_e_kj_per_mol": 4.6}
{"conformer": "3", "shape": "C1-O2-C3-O4 -166°; O2-C3-C5-C6 -142°; N8-C9-C10-C11 -173°", "delta_e_kj_per_mol": 31.6}

**CC#CC[C@@H](N=O)C(F)(F)F**

{"conformer": "1", "shape": "C3-C4-C5-N6 69°; C4-C5-N6-O7 -108°; C4-C5-C8-F9 66°", "delta_e_kj_per_mol": 0.0}
{"conformer": "2", "shape": "C3-C4-C5-N6 176°; C4-C5-N6-O7 -88°; C4-C5-C8-F9 -169°", "delta_e_kj_per_mol": 5.5}
{"conformer": "3", "shape": "C3-C4-C5-N6 -56°; C4-C5-N6-O7 -64°; C4-C5-C8-F9 -65°", "delta_e_kj_per_mol": 8.0}
{"conformer": "4", "shape": "C3-C4-C5-N6 65°; C4-C5-N6-O7 110°; C4-C5-C8-F9 66°", "delta_e_kj_per_mol": 10.9}

**C=C[C@@H]1CC[C@@H]1B(O)O**

{"conformer": "1", "shape": "C1-C2-C3-C4 -137°; C5-C6-B7-O8 65°; C6-B7-O8-H19 -180°; C6-B7-O9-H20 3°", "delta_e_kj_per_mol": 0.0}
{"conformer": "2", "shape": "C1-C2-C3-C4 -136°; C5-C6-B7-O8 59°; C6-B7-O8-H19 0°; C6-B7-O9-H20 5°", "delta_e_kj_per_mol": 8.8}
{"conformer": "3", "shape": "C1-C2-C3-C4 -130°; C5-C6-B7-O8 155°; C6-B7-O8-H19 177°; C6-B7-O9-H20 -179°", "delta_e_kj_per_mol": 15.6}
{"conformer": "4", "shape": "C1-C2-C3-C4 -136°; C5-C6-B7-O8 170°; C6-B7-O8-H19 176°; C6-B7-O9-H20 -178°", "delta_e_kj_per_mol": 16.7}

**C=C[C@@H]1CC[C@H]1B(O)O**

{"conformer": "1", "shape": "C1-C2-C3-C4 -139°; C5-C6-B7-O8 -25°; C6-B7-O8-H19 179°; C6-B7-O9-H20 -1°", "delta_e_kj_per_mol": 0.0}
{"conformer": "2", "shape": "C1-C2-C3-C4 -131°; C5-C6-B7-O8 65°; C6-B7-O8-H19 -178°; C6-B7-O9-H20 -2°", "delta_e_kj_per_mol": 4.8}
{"conformer": "3", "shape": "C1-C2-C3-C4 -139°; C5-C6-B7-O8 -26°; C6-B7-O8-H19 0°; C6-B7-O9-H20 -1°", "delta_e_kj_per_mol": 7.3}

**NC(=O)Cc1nnc(/C=N\O)s1**

{"conformer": "1", "shape": "H13-N1-C2-O3 173°; N1-C2-C4-C5 45°; C2-C4-C5-N6 -62°; N7-C8-C9-N10 179°; C9-N10-O11-H18 -180°; hydrogen bond N1-H···N6 2.15 Å", "delta_e_kj_per_mol": 0.0}
{"conformer": "2", "shape": "H13-N1-C2-O3 -173°; N1-C2-C4-C5 -42°; C2-C4-C5-N6 57°; N7-C8-C9-N10 180°; C9-N10-O11-H18 180°; hydrogen bond N1-H···N6 2.12 Å", "delta_e_kj_per_mol": 0.0}